# Calculated geometry (gas phase, Å, at the energy minimum)

29
C10H17OP
C 0.37 -0.51 -2.81
H -1.40 2.88 -1.73
H 0.32 -1.02 -3.77
H 1.33 -0.71 -2.34
C -0.06 -0.12 2.24
C -0.48 -2.77 -1.39
H -0.40 -1.87 0.97
O 1.72 -1.30 3.31
P -1.04 -1.06 -1.77
C 2.42 0.49 1.90
H 3.42 0.12 2.09
H 0.41 1.74 -0.50
H -2.50 1.45 -1.48
H 2.23 0.53 0.83
H 2.32 1.50 2.29
C 1.40 -0.40 2.57
H -2.30 1.69 0.99
H -1.17 -3.25 -0.70
H -0.50 -3.33 -2.32
C -0.58 1.32 -0.37
H -0.66 -0.54 3.04
H -1.20 3.14 0.77
H 0.53 -2.79 -0.98
C -0.61 -0.17 -0.23
H 0.28 0.56 -3.00
C -0.39 -0.79 0.94
H -0.22 0.95 2.17
C -1.56 2.20 0.38
C -1.68 2.05 -1.11

Structure: CC(=O)C/C=C(\C1CC1)P(C)C

21
C5H11O4P
C -1.12 -1.44 -0.91
H -1.67 -0.54 0.96
O 1.49 2.21 0.75
H -0.19 -1.52 1.03
H -2.09 -1.08 -2.78
C 2.78 1.78 0.30
H 3.31 1.29 1.11
O 0.01 0.36 0.18
H -2.78 -0.19 -1.42
H -0.66 2.16 2.82
O 1.15 0.33 2.48
H 3.31 2.67 -0.01
H 2.68 1.10 -0.54
C -0.77 -0.84 0.42
C -0.82 -2.71 -1.16
O -0.68 2.02 1.88
C -1.86 -0.55 -1.87
P 0.56 1.14 1.42
H -1.25 0.32 -2.11
H -1.11 -3.18 -2.09
H -0.28 -3.31 -0.44

Structure: C=C(C)CO[P@](=O)(O)OC

26
C10H11FN2O2
H 0.82 -0.02 -0.65
C 1.24 -0.97 1.64
O 0.71 -0.87 -2.39
C 1.42 -1.41 2.94
N 0.43 0.61 0.05
H 1.61 -1.56 0.80
C 0.94 -0.67 4.01
O -0.83 2.52 0.19
C -0.27 1.69 -1.99
H -1.97 0.71 -2.81
C -1.30 -1.68 -3.41
C -0.26 1.67 -0.46
H -0.43 1.92 2.28
C 0.09 0.99 2.45
C 0.57 0.23 1.39
H -0.77 -2.04 -4.29
H 1.07 -0.99 5.04
F -0.17 1.25 4.76
H -2.27 -1.30 -3.70
C 0.29 0.52 3.73
H -0.74 2.62 -2.29
H -1.42 -2.51 -2.72
C -0.44 -0.63 -2.75
N -1.00 0.59 -2.57
H 1.94 -2.34 3.12
H 0.75 1.66 -2.36

Structure: CC(=O)NCC(=O)Nc1cccc(F)c1

32
C9H18NO2PSi
O 1.28 -2.92 -1.72
H -2.77 1.54 2.09
H 0.34 1.03 -3.31
N 2.24 -1.42 -0.27
H 1.22 1.02 -1.78
H 3.20 -1.60 -0.51
H -0.48 -2.22 -3.17
H 1.27 1.31 3.30
C 0.66 0.39 -2.48
C -0.09 -1.40 -0.36
C 0.18 1.18 3.29
H -0.84 -2.16 -0.16
C -2.29 0.69 1.59
C 1.17 -2.06 -0.88
Si -0.44 0.95 1.55
H -0.06 0.33 3.92
H -2.71 0.61 0.59
H -0.27 2.07 3.74
P -0.84 -0.30 -1.68
H -0.33 3.34 1.02
H -2.55 -0.21 2.15
C 0.37 -0.65 0.91
H 1.11 2.52 0.42
C -1.30 -1.55 -2.93
H 0.24 -1.34 1.76
O 2.66 0.11 1.39
H -1.61 -1.03 -3.83
C 1.87 -0.56 0.75
C 0.02 2.44 0.52
H -0.42 2.41 -0.47
H 1.32 -0.38 -2.88
H -2.15 -2.13 -2.57

Structure: CP(C)[C@H]1C(=O)NC(=O)[C@H]1[Si](C)(C)C

23
C7H14OSi
H 0.47 -0.53 -2.58
C 0.39 1.21 -1.29
H 1.03 -1.32 -0.29
H -1.14 -0.09 -2.04
H 0.13 2.65 0.28
Si -0.72 -1.92 2.06
C -0.26 0.69 1.10
H 0.78 0.59 1.43
H -1.50 -1.43 3.23
H 0.68 -2.12 2.48
H -1.84 -0.57 0.37
O 2.51 1.66 -0.22
H 2.43 0.73 -2.00
C 1.90 1.20 -1.15
C -0.10 -0.17 -1.72
H 0.21 1.91 -2.12
H -0.39 -2.14 -0.90
H -1.36 1.92 -0.29
H -0.83 1.07 1.95
C -0.02 -1.17 -0.57
C -0.79 -0.68 0.66
H -1.28 -3.22 1.63
C -0.31 1.71 -0.04

Structure: O=C[C@@H]1CC[C@H]([SiH3])CC1

24
C10H10N4
H 1.50 -1.85 1.28
H 0.33 -0.49 -1.83
H -1.66 3.68 1.10
C -0.15 1.14 -0.54
H 1.43 -0.25 0.97
C -1.15 1.83 0.14
H -1.37 -0.41 -1.35
C 0.12 -3.78 0.42
C -0.21 -2.72 -0.53
H -1.23 -2.87 -0.89
N -1.86 -1.05 2.01
H -2.11 1.38 0.33
H 0.48 -2.79 -1.37
H 2.15 3.62 -0.43
C -1.08 -1.18 1.17
C -0.07 -1.32 0.09
C 1.22 3.09 -0.28
H 1.87 1.31 -1.27
C -0.89 3.13 0.57
C -0.35 -0.28 -1.00
N 1.30 -1.17 0.56
N 0.26 3.77 0.38
N 0.41 -4.57 1.21
C 1.06 1.80 -0.74

Structure: N#CC[C@](N)(C#N)Cc1ccncc1